Bond dissociation enthalpies (calculated, isolated molecules, 298.15 K, from a machine-learned potential, ±0.02 eV):

**COP(=O)(OC)C1CCCC(NC(C)=O)C1**

bond  radicals formed                                         bond dissociation enthalpy (eV)
O-P   C[O] (methoxy radical) + CO[P](=O)C1CCCC(NC(C)=O)C1     4.753
N-H   COP(=O)(OC)C1CCCC([N]C(C)=O)C1 + [H] (hydrogen atom)    4.663
C-H   COP(=O)(OC)C1CC[CH]C(NC(C)=O)C1 + [H] (hydrogen atom)   4.323
C-H   COP(=O)(OC)C1[CH]C(NC(C)=O)CCC1 + [H] (hydrogen atom)   4.322
C-H   COP(=O)(OC)C1[CH]CCC(NC(C)=O)C1 + [H] (hydrogen atom)   4.283
C-H   [CH2]OP(=O)(OC)C1CCCC(NC(C)=O)C1 + [H] (hydrogen atom)  4.282
C-H   COP(=O)(OC)C1C[CH]CC(NC(C)=O)C1 + [H] (hydrogen atom)   4.280
C-H   [CH2]C(=O)NC1CCCC(P(=O)(OC)OC)C1 + [H] (hydrogen atom)  4.268
C-N   COP(=O)(OC)C1CCCC([NH])C1 + C[C]=O (acetyl radical)     4.228
C-N   COP(=O)(OC)C1C[CH]CCC1 + CC([NH])=O                     4.202
C-H   COP(=O)(OC)C1CCC[C](NC(C)=O)C1 + [H] (hydrogen atom)    4.145
C-H   COP(=O)(OC)[C]1CCCC(NC(C)=O)C1 + [H] (hydrogen atom)    4.114
C-P   CO[P](=O)OC + CC(=O)NC1C[CH]CCC1                        3.936
C-O   [CH3] (methyl radical) + COP([O])(=O)C1CCCC(NC(C)=O)C1  3.917
C-C   COP(=O)(OC)C1CCCC(N[C]=O)C1 + [CH3] (methyl radical)    3.828

**FC(F)(F)CC=NCCl**

bond  radicals formed                           bond dissociation enthalpy (eV)
C-F   [F] (fluorine atom) + F[C](F)CC=NCCl      5.525
C-H   FC(F)(F)C[C]=NCCl + [H] (hydrogen atom)   4.294
C-C   [CH2]C(F)(F)F + [CH]=NCCl                 4.024
C-H   FC(F)(F)[CH]C=NCCl + [H] (hydrogen atom)  3.884
C-C   F[C](F)F + [CH2]C=NCCl                    3.703
C-H   FC(F)(F)CC=N[CH]Cl + [H] (hydrogen atom)  3.674
C-N   [N]=CCC(F)(F)F + [CH2]Cl                  3.188
C-Cl  [CH2]N=CCC(F)(F)F + [Cl] (chlorine atom)  3.073